**Computed enthalpies of isomers (isolated molecules, 298.15 K, from a machine-learned potential, ±1 kJ/mol)**

C12H20OSi:

isomer: ΔH relative to the lowest isomer listed (kJ/mol)
C#CC[C@@H](C=C)OC/C=C/[Si](C)(C)C: 0
C#CC[C@@H](C=C)OC/C=C\[Si](C)(C)C: 9

C8H8BrNO4S:

CS(=O)(=O)/C=C(/O)Oc1ccncc1Br: 38
CS(=O)(=O)/C=C(\O)Oc1ccncc1Br: 0